**Calculated enthalpies of homolysis of CC(C)(C)c1ccc(Cl)cc1 (gas phase, 298.15 K, ±0.5 kcal/mol)**

bond	radicals formed	enthalpy of homolysis (kcal/mol)
C-C	methyl radical, [CH3] + C[C](C)c1ccc(Cl)cc1	75.6
C-Cl	CC(C)(C)c1cc[c]cc1 + chlorine atom, [Cl]	97.4
C-C	tert-butyl radical, C[C](C)C + Clc1cc[c]cc1	99.1
C-H	[CH2]C(C)(C)c1ccc(Cl)cc1 + hydrogen atom, [H]	102.1
C-H	CC(C)(C)c1[c]cc(Cl)cc1 + hydrogen atom, [H]	111.5
C-H	CC(C)(C)c1c[c]c(Cl)cc1 + hydrogen atom, [H]	114.1